Conformers, computed (gas phase, atoms numbered as in the SMILES, hydrogens last, ±0.1 kcal/mol)

CS[C@H](CC(C)=O)[C@]1(CC=O)O[C@]1(N)O:

conformer: shape | energy above the lowest (kcal/mol)
1: C1-S2-C3-C4 -169°; S2-C3-C4-C5 167°; C3-C4-C5-C6 168°; S2-C3-C8-C9 62°; C3-C8-C9-C10 99°; hydrogen bond O15-H···O7 1.76 Å | 0.00
2: C1-S2-C3-C4 -168°; S2-C3-C4-C5 -178°; C3-C4-C5-C6 -93°; S2-C3-C8-C9 59°; C3-C8-C9-C10 -131° | 3.10
3: C1-S2-C3-C4 -92°; S2-C3-C4-C5 171°; C3-C4-C5-C6 158°; S2-C3-C8-C9 -89°; C3-C8-C9-C10 -68° | 6.09
4: C1-S2-C3-C4 55°; S2-C3-C4-C5 137°; C3-C4-C5-C6 177°; S2-C3-C8-C9 -171°; C3-C8-C9-C10 70° | 6.97

CS[C@H](CC(C)=O)[C@]1(CC=O)O[C@@]1(N)O:

1: C1-S2-C3-C4 -161°; S2-C3-C4-C5 176°; C3-C4-C5-C6 172°; S2-C3-C8-C9 70°; C3-C8-C9-C10 88°; hydrogen bond N14-H···O7 2.24 Å | 0.00
2: C1-S2-C3-C4 -166°; S2-C3-C4-C5 166°; C3-C4-C5-C6 165°; S2-C3-C8-C9 65°; C3-C8-C9-C10 94°; hydrogen bond N14-H···O7 1.97 Å | 1.72
3: C1-S2-C3-C4 -166°; S2-C3-C4-C5 175°; C3-C4-C5-C6 -93°; S2-C3-C8-C9 59°; C3-C8-C9-C10 -134°; hydrogen bond O15-H···O11 1.89 Å | 1.88
4: C1-S2-C3-C4 -158°; S2-C3-C4-C5 -178°; C3-C4-C5-C6 168°; S2-C3-C8-C9 70°; C3-C8-C9-C10 -133°; hydrogen bond N14-H···O7 2.13 Å; hydrogen bond O15-H···O11 1.95 Å | 2.18
5: C1-S2-C3-C4 -150°; S2-C3-C4-C5 -58°; C3-C4-C5-C6 -172°; S2-C3-C8-C9 49°; C3-C8-C9-C10 90°; hydrogen bond O15-H···O11 1.87 Å | 2.56

CS[C@H](CC(C)=O)[C@@]1(CC=O)O[C@]1(N)O:

1: C1-S2-C3-C4 -158°; S2-C3-C4-C5 80°; C3-C4-C5-C6 -153°; S2-C3-C8-C9 46°; C3-C8-C9-C10 -88° | 0.00
2: C1-S2-C3-C4 -145°; S2-C3-C4-C5 -74°; C3-C4-C5-C6 -174°; S2-C3-C8-C9 -175°; C3-C8-C9-C10 -91° | 0.05
3: C1-S2-C3-C4 43°; S2-C3-C4-C5 151°; C3-C4-C5-C6 147°; S2-C3-C8-C9 41°; C3-C8-C9-C10 80°; hydrogen bond N14-H···O7 2.17 Å | 0.44
4: C1-S2-C3-C4 -165°; S2-C3-C4-C5 151°; C3-C4-C5-C6 170°; S2-C3-C8-C9 -150°; C3-C8-C9-C10 65° | 1.27
5: C1-S2-C3-C4 -75°; S2-C3-C4-C5 171°; C3-C4-C5-C6 -79°; S2-C3-C8-C9 -94°; C3-C8-C9-C10 -73°; hydrogen bond N14-H···O7 2.03 Å | 3.17